Conformers (computed, gas phase, atoms numbered as in the SMILES, hydrogens last, ±0.1 kcal/mol):

CC[C@H](O)C(=O)OCC(=O)O

conformer	shape	relative energy (kcal/mol)
1	C1-C2-C3-O4 -61°; C2-C3-O4-H18 -105°; C2-C3-C5-O6 108°; C3-C5-O7-C8 173°; C5-O7-C8-C9 -74°; hydrogen bond O4-H···O6 2.10 Å	0.00
2	C1-C2-C3-O4 -59°; C2-C3-O4-H18 -132°; C2-C3-C5-O6 125°; C3-C5-O7-C8 -173°; C5-O7-C8-C9 74°; hydrogen bond O4-H···O6 2.07 Å	0.38
3	C1-C2-C3-O4 -169°; C2-C3-O4-H18 -95°; C2-C3-C5-O6 97°; C3-C5-O7-C8 174°; C5-O7-C8-C9 -72°; hydrogen bond O4-H···O6 2.15 Å	0.69
4	C1-C2-C3-O4 63°; C2-C3-O4-H18 -124°; C2-C3-C5-O6 121°; C3-C5-O7-C8 -176°; C5-O7-C8-C9 -73°; hydrogen bond O4-H···O6 2.07 Å	0.92
5	C1-C2-C3-O4 -60°; C2-C3-O4-H18 -74°; C2-C3-C5-O6 -78°; C3-C5-O7-C8 -171°; C5-O7-C8-C9 74°	2.07

CCO[C@H]1C[C@@H](OC)CC[C@H]1NO

conformer	shape	relative energy (kcal/mol)
1	C1-C2-O3-C4 -179°; C2-O3-C4-C5 160°; C5-C6-O7-C8 -71°; C10-C11-N12-O13 -158°; C11-N12-O13-H32 -89°; O3 on C4 equatorial; O7 on C6 equatorial; N12 on C11 axial; hydrogen bond O13-H···O3 2.26 Å	0.00
2	C1-C2-O3-C4 -179°; C2-O3-C4-C5 159°; C5-C6-O7-C8 -165°; C10-C11-N12-O13 -158°; C11-N12-O13-H32 -89°; O3 on C4 equatorial; O7 on C6 equatorial; N12 on C11 axial; hydrogen bond O13-H···O3 2.25 Å	0.16
3	C1-C2-O3-C4 106°; C2-O3-C4-C5 166°; C5-C6-O7-C8 -166°; C10-C11-N12-O13 -83°; C11-N12-O13-H32 129°; O3 on C4 equatorial; O7 on C6 equatorial; N12 on C11 axial	0.23
4	C1-C2-O3-C4 171°; C2-O3-C4-C5 61°; C5-C6-O7-C8 -168°; C10-C11-N12-O13 -55°; C11-N12-O13-H32 -126°; O3 on C4 axial; O7 on C6 axial; N12 on C11 equatorial	0.27
5	C1-C2-O3-C4 -83°; C2-O3-C4-C5 152°; C5-C6-O7-C8 59°; C10-C11-N12-O13 -78°; C11-N12-O13-H32 127°; O3 on C4 equatorial; O7 on C6 equatorial; N12 on C11 axial	1.65

CCO[C@H]1C[C@@H](OC)CC[C@@H]1NO

conformer	shape	relative energy (kcal/mol)
1	C1-C2-O3-C4 -180°; C2-O3-C4-C5 83°; C5-C6-O7-C8 -168°; C10-C11-N12-O13 -69°; C11-N12-O13-H32 126°; O3 on C4 equatorial; O7 on C6 equatorial; N12 on C11 equatorial	0.00
2	C1-C2-O3-C4 180°; C2-O3-C4-C5 83°; C5-C6-O7-C8 -74°; C10-C11-N12-O13 -70°; C11-N12-O13-H32 125°; O3 on C4 equatorial; O7 on C6 equatorial; N12 on C11 equatorial	0.07
3	C1-C2-O3-C4 -179°; C2-O3-C4-C5 84°; C5-C6-O7-C8 61°; C10-C11-N12-O13 -70°; C11-N12-O13-H32 125°; O3 on C4 equatorial; O7 on C6 equatorial; N12 on C11 equatorial	1.95
4	C1-C2-O3-C4 -172°; C2-O3-C4-C5 -49°; C5-C6-O7-C8 -165°; C10-C11-N12-O13 -66°; C11-N12-O13-H32 126°; O3 on C4 equatorial; O7 on C6 equatorial; N12 on C11 equatorial	2.99
5	C1-C2-O3-C4 174°; C2-O3-C4-C5 76°; C5-C6-O7-C8 -72°; C10-C11-N12-O13 164°; C11-N12-O13-H32 47°; O3 on C4 equatorial; O7 on C6 equatorial; N12 on C11 equatorial; hydrogen bond O13-H···O3 1.91 Å	3.03

NC(=O)/C=C/C=C/C=C/c1ccc(F)cc1

conformer	shape	relative energy (kcal/mol)
1	H17-N1-C2-O3 172°; N1-C2-C4-C5 180°; C4-C5-C6-C7 -180°; C6-C7-C8-C9 180°; C8-C9-C10-C11 -2°	0.00
2	H17-N1-C2-O3 157°; N1-C2-C4-C5 -18°; C4-C5-C6-C7 179°; C6-C7-C8-C9 -180°; C8-C9-C10-C11 -180°	1.52
3	H17-N1-C2-O3 6°; N1-C2-C4-C5 179°; C4-C5-C6-C7 -25°; C6-C7-C8-C9 179°; C8-C9-C10-C11 -1°	3.28
4	H17-N1-C2-O3 -158°; N1-C2-C4-C5 21°; C4-C5-C6-C7 -22°; C6-C7-C8-C9 180°; C8-C9-C10-C11 1°	4.70
5	H17-N1-C2-O3 -157°; N1-C2-C4-C5 19°; C4-C5-C6-C7 -179°; C6-C7-C8-C9 -26°; C8-C9-C10-C11 168°	4.81

NC(=O)/C=C/C=C\C=C\c1ccc(F)cc1

conformer	shape	relative energy (kcal/mol)
1	H17-N1-C2-O3 -171°; N1-C2-C4-C5 180°; C4-C5-C6-C7 -180°; C6-C7-C8-C9 179°; C8-C9-C10-C11 -3°	0.00
2	H17-N1-C2-O3 -11°; N1-C2-C4-C5 21°; C4-C5-C6-C7 -178°; C6-C7-C8-C9 -179°; C8-C9-C10-C11 -177°	1.89
3	H17-N1-C2-O3 7°; N1-C2-C4-C5 179°; C4-C5-C6-C7 -38°; C6-C7-C8-C9 174°; C8-C9-C10-C11 174°	3.35
4	H17-N1-C2-O3 -4°; N1-C2-C4-C5 -178°; C4-C5-C6-C7 170°; C6-C7-C8-C9 -36°; C8-C9-C10-C11 -171°	3.62

Oc1cccc(S)c1

conformer	shape	relative energy (kcal/mol)
1	H9-O1-C2-C3 -1°; C5-C6-S7-H13 -180°	0.00
2	H9-O1-C2-C3 0°; C5-C6-S7-H13 0°	0.04
3	H9-O1-C2-C3 179°; C5-C6-S7-H13 0°	0.06
4	H9-O1-C2-C3 -180°; C5-C6-S7-H13 -179°	0.26